Bond dissociation enthalpies (computed, gas phase, 298.15 K, some bonds left out, from a machine-learned potential, ±2 kJ/mol)

CC(=O)COCC1CC1

{"bond": "C-C", "radicals_formed": "[CH3] + O=[C]COCC1CC1", "bond_dissociation_enthalpy_kj_per_mol": 353.7}
{"bond": "C-C", "radicals_formed": "C[C]=O + [CH2]OCC1CC1", "bond_dissociation_enthalpy_kj_per_mol": 330.8}
{"bond": "C-O", "radicals_formed": "[CH2]C(C)=O + [O]CC1CC1", "bond_dissociation_enthalpy_kj_per_mol": 327.3}
{"bond": "C-O", "radicals_formed": "CC(=O)C[O] + [CH2]C1CC1", "bond_dissociation_enthalpy_kj_per_mol": 345.4}
{"bond": "C-C", "radicals_formed": "[CH2]OCC(C)=O + [CH]1CC1", "bond_dissociation_enthalpy_kj_per_mol": 403.2}
{"bond": "C-H", "radicals_formed": "[CH2]C(=O)COCC1CC1 + [H]", "bond_dissociation_enthalpy_kj_per_mol": 399.9}
{"bond": "C-H", "radicals_formed": "CC(=O)[CH]OCC1CC1 + [H]", "bond_dissociation_enthalpy_kj_per_mol": 351.4}
{"bond": "C-H", "radicals_formed": "CC(=O)CO[CH]C1CC1 + [H]", "bond_dissociation_enthalpy_kj_per_mol": 393.3}
{"bond": "C-H", "radicals_formed": "CC(=O)COC[C]1CC1 + [H]", "bond_dissociation_enthalpy_kj_per_mol": 449.0}
{"bond": "C-H", "radicals_formed": "CC(=O)COCC1[CH]C1 + [H]", "bond_dissociation_enthalpy_kj_per_mol": 455.9}

OCc1cnc(C2CC2)nc1

{"bond": "C-O", "radicals_formed": "[OH] + [CH2]c1cnc(C2CC2)nc1", "bond_dissociation_enthalpy_kj_per_mol": 339.5}
{"bond": "C-C", "radicals_formed": "[CH2]O + [c]1cnc(C2CC2)nc1", "bond_dissociation_enthalpy_kj_per_mol": 421.9}
{"bond": "C-C", "radicals_formed": "OCc1cn[c]nc1 + [CH]1CC1", "bond_dissociation_enthalpy_kj_per_mol": 476.9}
{"bond": "O-H", "radicals_formed": "[O]Cc1cnc(C2CC2)nc1 + [H]", "bond_dissociation_enthalpy_kj_per_mol": 443.1}
{"bond": "C-H", "radicals_formed": "O[CH]c1cnc(C2CC2)nc1 + [H]", "bond_dissociation_enthalpy_kj_per_mol": 349.5}
{"bond": "C-H", "radicals_formed": "OCc1[c]nc(C2CC2)nc1 + [H]", "bond_dissociation_enthalpy_kj_per_mol": 443.2}
{"bond": "C-H", "radicals_formed": "OCc1cnc([C]2CC2)nc1 + [H]", "bond_dissociation_enthalpy_kj_per_mol": 431.8}
{"bond": "C-H", "radicals_formed": "OCc1cnc(C2[CH]C2)nc1 + [H]", "bond_dissociation_enthalpy_kj_per_mol": 462.8}

C=C(C)CC(=O)OC(C)CCC(C)=O

{"bond": "C-C", "radicals_formed": "C=[C]CC(=O)OC(C)CCC(C)=O + [CH3]", "bond_dissociation_enthalpy_kj_per_mol": 413.5}
{"bond": "C-C", "radicals_formed": "C=[C]C + [CH2]C(=O)OC(C)CCC(C)=O", "bond_dissociation_enthalpy_kj_per_mol": 391.3}
{"bond": "C-C", "radicals_formed": "[CH2]C(=C)C + CC(=O)CCC(C)O[C]=O", "bond_dissociation_enthalpy_kj_per_mol": 323.1}
{"bond": "C-O", "radicals_formed": "C=C(C)C[C]=O + CC(=O)CCC(C)[O]", "bond_dissociation_enthalpy_kj_per_mol": 412.5}
{"bond": "C-O", "radicals_formed": "C=C(C)CC([O])=O + C[CH]CCC(C)=O", "bond_dissociation_enthalpy_kj_per_mol": 379.4}
{"bond": "C-C", "radicals_formed": "C=C(C)CC(=O)O[CH]CCC(C)=O + [CH3]", "bond_dissociation_enthalpy_kj_per_mol": 373.3}
{"bond": "C-C", "radicals_formed": "C=C(C)CC(=O)O[CH]C + [CH2]CC(C)=O", "bond_dissociation_enthalpy_kj_per_mol": 371.9}
{"bond": "C-C", "radicals_formed": "[CH2]C(C)OC(=O)CC(=C)C + [CH2]C(C)=O", "bond_dissociation_enthalpy_kj_per_mol": 355.3}
{"bond": "C-C", "radicals_formed": "[CH2]CC(C)OC(=O)CC(=C)C + C[C]=O", "bond_dissociation_enthalpy_kj_per_mol": 351.5}
{"bond": "C-C", "radicals_formed": "C=C(C)CC(=O)OC(C)CC[C]=O + [CH3]", "bond_dissociation_enthalpy_kj_per_mol": 350.2}
{"bond": "C-H", "radicals_formed": "[CH]=C(C)CC(=O)OC(C)CCC(C)=O + [H]", "bond_dissociation_enthalpy_kj_per_mol": 463.5}
{"bond": "C-H", "radicals_formed": "[CH2]C(=C)CC(=O)OC(C)CCC(C)=O + [H]", "bond_dissociation_enthalpy_kj_per_mol": 371.9}
{"bond": "C-H", "radicals_formed": "C=C(C)[CH]C(=O)OC(C)CCC(C)=O + [H]", "bond_dissociation_enthalpy_kj_per_mol": 350.0}
{"bond": "C-H", "radicals_formed": "C=C(C)CC(=O)O[C](C)CCC(C)=O + [H]", "bond_dissociation_enthalpy_kj_per_mol": 411.7}
{"bond": "C-H", "radicals_formed": "[CH2]C(CCC(C)=O)OC(=O)CC(=C)C + [H]", "bond_dissociation_enthalpy_kj_per_mol": 425.2}
{"bond": "C-H", "radicals_formed": "C=C(C)CC(=O)OC(C)[CH]CC(C)=O + [H]", "bond_dissociation_enthalpy_kj_per_mol": 410.7}
{"bond": "C-H", "radicals_formed": "C=C(C)CC(=O)OC(C)C[CH]C(C)=O + [H]", "bond_dissociation_enthalpy_kj_per_mol": 384.5}
{"bond": "C-H", "radicals_formed": "[CH2]C(=O)CCC(C)OC(=O)CC(=C)C + [H]", "bond_dissociation_enthalpy_kj_per_mol": 401.6}

CC(=O)c1nsnc1S

{"bond": "C-C", "radicals_formed": "[CH3] + O=[C]c1nsnc1S", "bond_dissociation_enthalpy_kj_per_mol": 375.4}
{"bond": "C-C", "radicals_formed": "C[C]=O + Sc1[c]nsn1", "bond_dissociation_enthalpy_kj_per_mol": 420.0}
{"bond": "C-S", "radicals_formed": "CC(=O)c1[c]nsn1 + [SH]", "bond_dissociation_enthalpy_kj_per_mol": 383.4}
{"bond": "C-H", "radicals_formed": "[CH2]C(=O)c1nsnc1S + [H]", "bond_dissociation_enthalpy_kj_per_mol": 401.6}
{"bond": "S-H", "radicals_formed": "CC(=O)c1nsnc1[S] + [H]", "bond_dissociation_enthalpy_kj_per_mol": 365.5}

OB(O)C1CCCSC1

{"bond": "B-O", "radicals_formed": "[OH] + O[B]C1CCCSC1", "bond_dissociation_enthalpy_kj_per_mol": 619.4}
{"bond": "C-B", "radicals_formed": "O[B]O + [CH]1CCCSC1", "bond_dissociation_enthalpy_kj_per_mol": 412.9}
{"bond": "O-H", "radicals_formed": "[O]B(O)C1CCCSC1 + [H]", "bond_dissociation_enthalpy_kj_per_mol": 458.0}
{"bond": "C-H", "radicals_formed": "OB(O)[C]1CCCSC1 + [H]", "bond_dissociation_enthalpy_kj_per_mol": 381.4}
{"bond": "C-H", "radicals_formed": "OB(O)C1[CH]CCSC1 + [H]", "bond_dissociation_enthalpy_kj_per_mol": 407.4}
{"bond": "C-H", "radicals_formed": "OB(O)C1C[CH]CSC1 + [H]", "bond_dissociation_enthalpy_kj_per_mol": 410.2}
{"bond": "C-H", "radicals_formed": "OB(O)C1CC[CH]SC1 + [H]", "bond_dissociation_enthalpy_kj_per_mol": 392.8}
{"bond": "C-H", "radicals_formed": "OB(O)C1[CH]SCCC1 + [H]", "bond_dissociation_enthalpy_kj_per_mol": 388.5}

CS(=O)(=O)c1cc(S)n[nH]1

{"bond": "C-S", "radicals_formed": "[CH3] + O=[S](=O)c1cc(S)n[nH]1", "bond_dissociation_enthalpy_kj_per_mol": 307.3}
{"bond": "C-S", "radicals_formed": "C[S](=O)=O + Sc1c[c][nH]n1", "bond_dissociation_enthalpy_kj_per_mol": 362.7}
{"bond": "C-S", "radicals_formed": "CS(=O)(=O)c1c[c]n[nH]1 + [SH]", "bond_dissociation_enthalpy_kj_per_mol": 386.6}
{"bond": "C-H", "radicals_formed": "[CH2]S(=O)(=O)c1cc(S)n[nH]1 + [H]", "bond_dissociation_enthalpy_kj_per_mol": 435.9}
{"bond": "C-H", "radicals_formed": "CS(=O)(=O)c1[c]c(S)n[nH]1 + [H]", "bond_dissociation_enthalpy_kj_per_mol": 511.5}
{"bond": "S-H", "radicals_formed": "CS(=O)(=O)c1cc([S])n[nH]1 + [H]", "bond_dissociation_enthalpy_kj_per_mol": 342.6}
{"bond": "N-H", "radicals_formed": "CS(=O)(=O)C1=CC(S)=N[N]1 + [H]", "bond_dissociation_enthalpy_kj_per_mol": 416.4}

CC(=O)NC=CC(C=O)S(C)(=O)=O

{"bond": "C-C", "radicals_formed": "[CH3] + CS(=O)(=O)C(C=O)C=CN[C]=O", "bond_dissociation_enthalpy_kj_per_mol": 378.6}
{"bond": "C-N", "radicals_formed": "C[C]=O + CS(=O)(=O)C(C=O)C=C[NH]", "bond_dissociation_enthalpy_kj_per_mol": 347.7}
{"bond": "C-N", "radicals_formed": "CC([NH])=O + [CH]=CC(C=O)S(C)(=O)=O", "bond_dissociation_enthalpy_kj_per_mol": 475.2}
{"bond": "C-C", "radicals_formed": "[CH]=CNC(C)=O + CS(=O)(=O)[CH]C=O", "bond_dissociation_enthalpy_kj_per_mol": 424.8}
{"bond": "C-C", "radicals_formed": "CC(=O)NC=C[CH]S(C)(=O)=O + [CH]=O", "bond_dissociation_enthalpy_kj_per_mol": 268.6}
{"bond": "C-S", "radicals_formed": "CC(=O)NC=C[CH]C=O + C[S](=O)=O", "bond_dissociation_enthalpy_kj_per_mol": 181.6}
{"bond": "C-H", "radicals_formed": "[CH2]C(=O)NC=CC(C=O)S(C)(=O)=O + [H]", "bond_dissociation_enthalpy_kj_per_mol": 410.0}
{"bond": "N-H", "radicals_formed": "CC(=O)[N]C=CC(C=O)S(C)(=O)=O + [H]", "bond_dissociation_enthalpy_kj_per_mol": 405.2}
{"bond": "C-H", "radicals_formed": "CC(=O)N[C]=CC(C=O)S(C)(=O)=O + [H]", "bond_dissociation_enthalpy_kj_per_mol": 464.5}
{"bond": "C-H", "radicals_formed": "CC(=O)NC=[C]C(C=O)S(C)(=O)=O + [H]", "bond_dissociation_enthalpy_kj_per_mol": 468.0}
{"bond": "C-H", "radicals_formed": "CC(=O)NC=C[C](C=O)S(C)(=O)=O + [H]", "bond_dissociation_enthalpy_kj_per_mol": 322.3}
{"bond": "C-H", "radicals_formed": "CC(=O)NC=CC([C]=O)S(C)(=O)=O + [H]", "bond_dissociation_enthalpy_kj_per_mol": 384.4}
{"bond": "C-H", "radicals_formed": "[CH2]S(=O)(=O)C(C=O)C=CNC(C)=O + [H]", "bond_dissociation_enthalpy_kj_per_mol": 438.0}

N#CC1CCCCC1S

{"bond": "C-C", "radicals_formed": "[C]#N + SC1[CH]CCCC1", "bond_dissociation_enthalpy_kj_per_mol": 500.2}
{"bond": "C-S", "radicals_formed": "N#CC1[CH]CCCC1 + [SH]", "bond_dissociation_enthalpy_kj_per_mol": 316.2}
{"bond": "C-H", "radicals_formed": "N#C[C]1CCCCC1S + [H]", "bond_dissociation_enthalpy_kj_per_mol": 379.8}
{"bond": "C-H", "radicals_formed": "N#CC1[CH]CCCC1S + [H]", "bond_dissociation_enthalpy_kj_per_mol": 419.0}
{"bond": "C-H", "radicals_formed": "N#CC1C[CH]CCC1S + [H]", "bond_dissociation_enthalpy_kj_per_mol": 416.1}
{"bond": "C-H", "radicals_formed": "N#CC1CC[CH]CC1S + [H]", "bond_dissociation_enthalpy_kj_per_mol": 416.0}
{"bond": "C-H", "radicals_formed": "N#CC1CCC[CH]C1S + [H]", "bond_dissociation_enthalpy_kj_per_mol": 416.6}
{"bond": "C-H", "radicals_formed": "N#CC1CCCC[C]1S + [H]", "bond_dissociation_enthalpy_kj_per_mol": 392.8}
{"bond": "S-H", "radicals_formed": "N#CC1CCCCC1[S] + [H]", "bond_dissociation_enthalpy_kj_per_mol": 369.0}